Conformers, computed (gas phase, atoms numbered as in the SMILES, hydrogens last, ±0.4 kJ/mol):

C/C=C/OCCN

conformer  shape                                                                   ΔE (kJ/mol)
1          C2-C3-O4-C5 0°; C3-O4-C5-C6 179°; O4-C5-C6-N7 -65°; C5-C6-N7-H17 62°    0.0
2          C2-C3-O4-C5 -1°; C3-O4-C5-C6 -178°; O4-C5-C6-N7 61°; C5-C6-N7-H17 61°   0.5
3          C2-C3-O4-C5 0°; C3-O4-C5-C6 180°; O4-C5-C6-N7 179°; C5-C6-N7-H17 60°    5.1
4          C2-C3-O4-C5 0°; C3-O4-C5-C6 -180°; O4-C5-C6-N7 178°; C5-C6-N7-H17 -74°  5.3
5          C2-C3-O4-C5 -1°; C3-O4-C5-C6 -82°; O4-C5-C6-N7 -63°; C5-C6-N7-H17 176°  6.9

C/C=C\OCF

conformer  shape                               ΔE (kJ/mol)
1          C2-C3-O4-C5 -170°; C3-O4-C5-F6 74°  0.0
2          C2-C3-O4-C5 -16°; C3-O4-C5-F6 88°   14.2

C/C=C\OCN

conformer  shape                                                   ΔE (kJ/mol)
1          C2-C3-O4-C5 155°; C3-O4-C5-N6 -74°; O4-C5-N6-H14 -57°   0.0
2          C2-C3-O4-C5 170°; C3-O4-C5-N6 177°; O4-C5-N6-H14 -60°   2.5
3          C2-C3-O4-C5 -168°; C3-O4-C5-N6 -66°; O4-C5-N6-H14 159°  11.0
4          C2-C3-O4-C5 15°; C3-O4-C5-N6 70°; O4-C5-N6-H14 61°      15.9
5          C2-C3-O4-C5 -16°; C3-O4-C5-N6 -162°; O4-C5-N6-H14 -61°  16.6

C/C=C/OCN(C)C

conformer  shape                                                  ΔE (kJ/mol)
1          C2-C3-O4-C5 0°; C3-O4-C5-N6 180°; O4-C5-N6-C7 -64°     0.0
2          C2-C3-O4-C5 -158°; C3-O4-C5-N6 -173°; O4-C5-N6-C7 63°  7.1
3          C2-C3-O4-C5 -167°; C3-O4-C5-N6 65°; O4-C5-N6-C7 64°    8.9
4          C2-C3-O4-C5 -8°; C3-O4-C5-N6 75°; O4-C5-N6-C7 64°      8.9

C/C=C\OCN(C)C

conformer  shape                                                   ΔE (kJ/mol)
1          C2-C3-O4-C5 -165°; C3-O4-C5-N6 -174°; O4-C5-N6-C7 -64°  0.0
2          C2-C3-O4-C5 -176°; C3-O4-C5-N6 -179°; O4-C5-N6-C7 64°   0.1
3          C2-C3-O4-C5 158°; C3-O4-C5-N6 170°; O4-C5-N6-C7 64°     0.1
4          C2-C3-O4-C5 159°; C3-O4-C5-N6 174°; O4-C5-N6-C7 63°     0.2

C/C=C\OCP(C)C

conformer  shape                                                   ΔE (kJ/mol)
1          C2-C3-O4-C5 166°; C3-O4-C5-P6 180°; O4-C5-P6-C7 51°     0.0
2          C2-C3-O4-C5 -168°; C3-O4-C5-P6 98°; O4-C5-P6-C7 48°     1.2
3          C2-C3-O4-C5 -160°; C3-O4-C5-P6 -177°; O4-C5-P6-C7 -71°  6.4